**Bond dissociation enthalpy by substituent (calculated, isolated molecules, 298.15 K, from a machine-learned potential, ±3 kJ/mol)**

substituent      molecule                    product                              bond dissociation enthalpy (kJ/mol)
aminomethyl      COC(=O)N1CCN(CN)CC1         COC(=O)N1[CH]CN(CN)CC1 + [H]         394.0
hydroxy          COC(=O)N1CCN(O)CC1          COC(=O)N1[CH]CN(O)CC1 + [H]          394.0
benzyl           COC(=O)N1CCN(Cc2ccccc2)CC1  COC(=O)N1[CH]CN(Cc2ccccc2)CC1 + [H]  394.3
acetyl           COC(=O)N1CCN(C(C)=O)CC1     COC(=O)N1[CH]CN(C(C)=O)CC1 + [H]     394.4
fluoro           COC(=O)N1CCN(F)CC1          COC(=O)N1[CH]CN(F)CC1 + [H]          394.7
chloro           COC(=O)N1CCN(Cl)CC1         COC(=O)N1[CH]CN(Cl)CC1 + [H]         394.7
mercapto         COC(=O)N1CCN(S)CC1          COC(=O)N1[CH]CN(S)CC1 + [H]          394.7
methoxycarbonyl  COC(=O)N1CCN(C(=O)OC)CC1    COC(=O)N1[CH]CN(C(=O)OC)CC1 + [H]    395.2
trifluoromethyl  COC(=O)N1CCN(C(F)(F)F)CC1   COC(=O)N1[CH]CN(C(F)(F)F)CC1 + [H]   395.9
cyclopropyl      COC(=O)N1CCN(C2CC2)CC1      COC(=O)N1[CH]CN(C2CC2)CC1 + [H]      396.0
cyano            COC(=O)N1CCN(C#N)CC1        COC(=O)N1[CH]CN(C#N)CC1 + [H]        396.1
methoxy          COC(=O)N1CCN(OC)CC1         COC(=O)N1[CH]CN(OC)CC1 + [H]         399.5